## Computed geometry (gas phase, Å, at the energy minimum)

40
C16H21NO2
C -0.210 -2.212 -1.621
C -1.666 -0.020 1.684
C 2.241 -1.893 -0.928
H 2.200 -2.226 -3.080
H 3.645 -2.819 -2.265
C 2.819 -2.619 0.292
C -1.465 1.483 1.561
H 1.246 3.268 1.760
H -2.126 4.105 0.962
C 2.905 -0.519 -1.062
C -1.569 3.556 0.193
H 3.984 -0.635 -1.179
C -1.956 -1.364 -0.424
H -1.999 1.981 2.383
C 0.259 -0.990 0.359
O -0.075 1.755 1.689
N -1.531 -2.054 -1.481
H -5.655 1.724 -0.110
H 0.940 -0.561 1.081
H 3.894 -2.756 0.169
C -1.108 -0.807 0.532
O -0.178 3.694 0.409
H -1.789 3.991 -0.778
H 2.520 0.012 -1.933
C 0.177 3.133 1.638
H -1.201 -0.333 2.619
C -1.963 2.077 0.236
C -4.603 1.822 -0.010
H 2.132 -3.712 -2.122
H 2.358 -3.600 0.411
H -2.737 -0.208 1.768
C 0.742 -1.704 -0.737
H 2.654 -2.053 1.208
H -1.450 1.560 -0.577
C -3.405 1.923 0.089
H -3.029 -1.242 -0.330
H 0.092 -2.779 -2.490
C 2.564 -2.712 -2.175
H 2.724 0.100 -0.184
H -0.380 3.633 2.445
SMILES: C#C[C@H]1COCO[C@@H]1Cc1cncc(C(C)(C)C)c1

16
C6H8OS
H 0.475 0.994 3.126
C -1.553 0.261 1.466
H -1.702 -0.685 -1.559
S 1.467 -0.133 -0.970
C -0.072 -0.063 -0.157
C 0.870 0.757 2.140
C -0.224 0.341 1.218
O -2.241 -0.154 0.370
C 0.927 -0.676 -2.594
C -1.319 -0.349 -0.614
H 1.387 1.637 1.758
H 1.610 -0.036 2.250
H 0.444 -1.649 -2.532
H -2.139 0.461 2.344
H 1.820 -0.757 -3.209
H 0.250 0.052 -3.036
SMILES: CSc1cocc1C